Enthalpies of isomers (calculated, isolated molecules, 298.15 K)

**C6H13NO (±0.008 eV)**

isomer	ΔH relative to the lowest isomer listed (eV)
CN(C)[C@H]1C[C@H]1CO	0.000
CN(C)[C@H]1C[C@@H]1CO	0.077

**C14H15NO2 (±0.012 eV)**

isomer	ΔH relative to the lowest isomer listed (eV)
C=CC/C=C\[C@H]1C[C@H]1c1ccc([N+](=O)[O-])cc1	0.037
C=CC/C=C/[C@H]1C[C@H]1c1ccc([N+](=O)[O-])cc1	0.013
C=CC/C=C/[C@H]1C[C@@H]1c1ccc([N+](=O)[O-])cc1	0.000
C=CC/C=C\[C@H]1C[C@@H]1c1ccc([N+](=O)[O-])cc1	0.014

**C9H14O4 (±0.01 eV)**

isomer	ΔH relative to the lowest isomer listed (eV)
CC(=O)O[C@H]1CCC[C@H](C(=O)O)C1	0.025
CC(=O)O[C@H]1CCC[C@@H](C(=O)O)C1	0.000

**C8H12O3 (±0.009 eV)**

isomer	ΔH relative to the lowest isomer listed (eV)
CC/C(O)=C\C(=O)C[C@H]1CO1	0.412
CC/C(O)=C/C(=O)C[C@H]1CO1	0.000

**C13H14OS (±0.03 eV)**

isomer	ΔH relative to the lowest isomer listed (eV)
COc1ccc(CCc2cccs2)cc1	0.462
CC(=O)C[C@@H]1C=C[C@H](c2cccs2)C=C1	0.926
C=C[C@H](S/C=C/c1ccccc1)[C@H]1CO1	2.358
Cc1ccc([C@H](O)Cc2cccs2)cc1	0.000
COCc1cccc(Cc2cccs2)c1	0.639
C#CCCSC(=O)CCc1ccccc1	1.404
CS[C@@H]1C=C[C@@H](Oc2ccccc2)C=C1	1.232
C=C/C=C(/C(=O)C1CCC1)c1cccs1	1.881

**C16H18O (±0.03 eV)**

isomer	ΔH relative to the lowest isomer listed (eV)
CCc1cccc(OCCc2ccccc2)c1	0.158
CC(C)COc1cccc(-c2ccccc2)c1	0.000

**C12H13NO3 (±0.011 eV)**

isomer	ΔH relative to the lowest isomer listed (eV)
COc1ccc(/N=C\C=C\OC(C)=O)cc1	0.120
COc1ccc(/N=C/C=C\OC(C)=O)cc1	0.020
COc1ccc(/N=C\C=C/OC(C)=O)cc1	0.146
COc1ccc(/N=C/C=C/OC(C)=O)cc1	0.000

**C6H10N2OS (±0.009 eV)**

isomer	ΔH relative to the lowest isomer listed (eV)
CCO[C@H]1SCN[C@@H]1C#N	0.034
CCO[C@H]1SCN[C@H]1C#N	0.000